## Geometry and vibrations, calculated (isolated molecules, Å, at the energy minimum)

### C=C[C@H]1COCS[C@H]2CCCCC[C@H](OC(F)(F)F)[C@@H]12, C14H21F3O2S

41
C=C[C@H]1COCS[C@H]2CCCCC[C@H](OC(F)(F)F)[C@@H]12 C14H21F3O2S
C 0.8009 -0.0178 2.8744
O -0.2714 -0.9161 3.1319
H -1.8657 0.2210 -0.7767
H 0.6292 -2.6718 3.7811
C -1.5120 -1.2724 -2.3072
H -0.9663 -2.7746 3.0050
H 1.3598 -1.1125 -2.1788
H 0.0136 1.3225 -0.9605
C -0.9370 2.6764 1.5103
H -1.7426 -1.2790 1.1875
F 1.2750 3.4630 -0.5916
C 0.8494 0.6215 -0.9802
F 1.5059 2.7578 -2.5996
C 0.0009 -2.2793 2.9753
C -0.5109 -0.3214 -2.9595
H 1.4751 0.4209 -2.9899
H 1.3486 1.4922 1.5025
H -0.3385 -0.6595 -3.9831
C 2.0225 2.6617 -1.3651
H 1.7598 -0.5391 2.8999
H -2.3691 -1.3408 -2.9784
C -0.7536 1.3564 1.5305
C -2.0024 -0.8543 -0.9131
S 0.8927 -2.7239 1.4581
H -1.9298 3.1020 1.5521
C -1.3496 -1.6245 0.2329
H -1.6294 -2.6770 0.1416
H -1.6183 0.7109 1.6049
H -0.9731 0.6671 -3.0406
C 0.8581 -0.1505 -2.3002
H -1.0893 -2.2808 -2.2624
H 0.7804 0.7231 3.6730
C 0.5988 0.6958 1.5361
H 0.5150 -2.0436 -0.6831
C 0.8965 -0.2081 0.3162
H 1.9526 -0.4802 0.4045
H -0.1038 3.3629 1.4563
C 0.1745 -1.5724 0.2405
H -3.0777 -1.0245 -0.8428
F 3.2493 3.1571 -1.3928
O 2.0817 1.4119 -0.9090

Harmonic vibrations (cm^-1): 29, 38, 66, 90, 106, 121, 124, 147, 184, 184, 204, 217, 225, 252, 276, 284, 314, 321, 350, 366, 369, 425, 439, 458, 474, 479, 510, 525, 554, 623, 636, 677, 721, 732, 736, 753, 789, 810, 819, 845, 877, 889, 915, 926, 935, 952, 957, 995, 1011, 1017, 1030, 1041, 1054, 1059, 1091, 1111, 1128, 1132, 1140, 1162, 1170, 1177, 1202, 1236, 1241, 1257, 1260, 1278, 1284, 1294, 1300, 1313, 1314, 1329, 1331, 1340, 1355, 1359, 1367, 1372, 1377, 1393, 1396, 1399, 1409, 1414, 1429, 1469, 1491, 1495, 1499, 1502, 1509, 1513, 1515, 1687, 3012, 3017, 3021, 3027, 3035, 3036, 3038, 3046, 3049, 3066, 3069, 3071, 3078, 3084, 3100, 3109, 3113, 3116, 3150, 3190, 3241
Zero-point energy: 9.338 eV
Entropy at 298.15 K (vibrations below 60 cm^-1 counted as 60): 580.6 J/(mol K)
Rotational constants (GHz): 0.445, 0.239, 0.201

### C=C[C@H]1COCS[C@H]2CCCCC[C@@H](OC(F)(F)F)[C@@H]12, C14H21F3O2S

41
C=C[C@H]1COCS[C@H]2CCCCC[C@@H](OC(F)(F)F)[C@@H]12 C14H21F3O2S
H -2.1849 -1.7219 -0.8270
H 0.8036 -4.2980 -1.5961
H 1.3333 -1.2626 0.3701
H -0.8396 -0.9899 1.8282
C 0.6512 -3.4068 -0.9906
O -0.3595 -3.7107 -0.0706
H -1.1525 -3.3214 1.7160
C 0.4443 -0.6654 0.1497
C -0.3907 -2.8822 1.0749
F 3.2194 0.3690 2.1742
H -1.4637 0.5486 -1.3079
H -0.8377 3.5141 -0.3399
O 0.9960 0.3149 2.2442
H -1.2696 1.3176 0.4957
C -3.1630 -0.8024 0.7810
H -1.0732 -0.0804 -2.8709
H 0.5037 1.6118 -3.3635
H -0.9609 2.3730 -2.7853
H -4.1306 -0.7889 0.2999
F 2.1586 2.1646 2.6761
H -0.4478 2.1487 1.7838
S 0.2210 -2.1475 -2.2146
H 0.7462 3.5757 0.3992
H 1.6973 1.0416 0.4499
C 0.7543 0.6655 0.8457
H 1.0172 3.5057 -1.9588
C -2.0912 -1.3057 0.1684
C 0.4206 -0.5235 -1.3816
C -0.6384 0.4148 -2.0004
H 1.5891 -3.1603 -0.4868
C -0.1055 1.7702 -2.4698
C 0.7273 2.5707 -1.4752
F 2.1626 0.4988 4.0479
H 0.5746 -2.9296 1.5937
H 1.4090 -0.1615 -1.6745
C 0.0609 2.9238 -0.1469
C -0.3149 1.7554 0.7770
C -0.7425 -1.4084 0.8228
H -3.0991 -0.3921 1.7814
C 2.1067 0.8270 2.7692
H 1.6685 2.0480 -1.2885

Harmonic vibrations (cm^-1): 20, 52, 58, 86, 91, 99, 110, 134, 148, 189, 214, 223, 247, 269, 282, 305, 311, 317, 334, 362, 383, 403, 416, 454, 472, 500, 528, 554, 616, 634, 647, 683, 700, 709, 731, 759, 779, 800, 833, 842, 870, 874, 905, 929, 939, 951, 977, 980, 983, 1013, 1029, 1046, 1064, 1070, 1082, 1116, 1121, 1143, 1156, 1172, 1175, 1183, 1190, 1209, 1248, 1255, 1266, 1273, 1293, 1302, 1304, 1321, 1326, 1331, 1333, 1339, 1342, 1358, 1375, 1384, 1392, 1399, 1403, 1408, 1416, 1430, 1443, 1468, 1473, 1485, 1495, 1498, 1502, 1511, 1532, 1684, 2992, 3021, 3023, 3029, 3030, 3034, 3039, 3046, 3048, 3060, 3067, 3075, 3077, 3088, 3109, 3117, 3122, 3135, 3141, 3175, 3230
Zero-point energy: 9.343 eV
Entropy at 298.15 K (vibrations below 60 cm^-1 counted as 60): 585.8 J/(mol K)
Rotational constants (GHz): 0.390, 0.249, 0.203